**Proton affinities of CC(=O)NCC=Cc1cccc(CN)c1 (calculated, gas phase, 298.15 K, from a machine-learned potential, ±3 kJ/mol)**

ion formed	atom	proton affinity (kJ/mol)
CC(=O)NCC=Cc1cccc(C[NH3+])c1	N	1005